# Reaction enthalpies from bond strengths, calculated (isolated molecules, 298.15 K, bond dissociation enthalpies in kcal/mol, ±0.6 kcal/mol)

CSCNS(=O)(=O)c1cccc(C#N)c1 + Cl → CSCCl + N#Cc1cccc(S(N)(=O)=O)c1
Broken: C-N in CSCNS(=O)(=O)c1cccc(C#N)c1 82.8, Cl-H in Cl 103.0
Formed: C-Cl in CSCCl 76.0, N-H in N#Cc1cccc(S(N)(=O)=O)c1 106.5
ΔH = 185.8 - 182.5 = 3.3 kcal/mol